**Conformers of N#C/C=C\C(=O)CC1CC1, computed (gas phase, atoms numbered as in the SMILES, hydrogens last, ±0.4 kJ/mol)**

conformer: shape | relative energy (kJ/mol)
1: C3-C4-C5-O6 -177°; C4-C5-C7-C8 175°; C5-C7-C8-C9 -158° | 0.0
2: C3-C4-C5-O6 170°; C4-C5-C7-C8 -73°; C5-C7-C8-C9 -144° | 0.8
3: C3-C4-C5-O6 -140°; C4-C5-C7-C8 -149°; C5-C7-C8-C9 89° | 4.9